Conformers of CC(C)N1CCN(C(N)=O)CC1, calculated (gas phase, atoms numbered as in the SMILES, hydrogens last, from a machine-learned potential, ±0.004 eV)

{"conformer": "1", "shape": "C1-C2-N4-C5 54°; C6-N7-C8-N9 -6°; N7-C8-N9-H24 171°", "relative_energy_ev": 0.000}
{"conformer": "2", "shape": "C1-C2-N4-C5 54°; C6-N7-C8-N9 168°; N7-C8-N9-H24 -171°", "relative_energy_ev": 0.001}
{"conformer": "3", "shape": "C1-C2-N4-C5 180°; C6-N7-C8-N9 -28°; N7-C8-N9-H24 -166°", "relative_energy_ev": 0.010}
{"conformer": "4", "shape": "C1-C2-N4-C5 61°; C6-N7-C8-N9 179°; N7-C8-N9-H24 167°", "relative_energy_ev": 0.216}
{"conformer": "5", "shape": "C1-C2-N4-C5 55°; C6-N7-C8-N9 -5°; N7-C8-N9-H24 -168°", "relative_energy_ev": 0.230}